Geometry, calculated (isolated molecules, Å, at the energy minimum):

COC(=O)c1cccc(C(=O)OCOC(C)=O)c1, C12H12O6:

30
COC(=O)c1cccc(C(=O)OCOC(C)=O)c1 C12H12O6
C -1.68 -4.24 0.22
O -0.81 -3.10 0.15
C 0.39 -3.28 0.71
O 0.73 -4.31 1.24
C 1.25 -2.07 0.61
C 2.52 -2.12 1.19
C 3.36 -1.02 1.12
C 2.93 0.14 0.49
C 1.66 0.20 -0.08
C 1.25 1.46 -0.75
O 1.93 2.45 -0.79
O 0.02 1.36 -1.31
C -0.47 2.54 -1.91
O -1.06 3.37 -0.93
C -2.33 3.04 -0.57
C -2.82 3.96 0.50
O -2.94 2.13 -1.07
C 0.81 -0.91 -0.02
H -1.85 -4.52 1.25
H -1.23 -5.08 -0.31
H -2.60 -3.93 -0.26
H 2.83 -3.04 1.67
H 4.34 -1.06 1.57
H 3.56 1.02 0.43
H -1.21 2.22 -2.63
H 0.34 3.11 -2.34
H -2.75 4.99 0.16
H -2.18 3.86 1.38
H -3.84 3.70 0.76
H -0.17 -0.87 -0.47

Rotational constants (GHz): 0.582, 0.229, 0.177

COCOC(=O)c1cccc(C(=O)O)c1, C10H10O5:

25
COCOC(=O)c1cccc(C(=O)O)c1 C10H10O5
C 3.91 -0.22 -0.78
O 3.57 -1.54 -1.20
C 2.65 -2.16 -0.38
O 1.32 -1.63 -0.58
C 0.86 -0.75 0.32
O 1.48 -0.39 1.30
C -0.50 -0.26 -0.02
C -1.17 -0.68 -1.17
C -2.44 -0.19 -1.44
C -3.04 0.71 -0.57
C -2.37 1.12 0.58
C -3.06 2.09 1.47
O -4.15 2.55 1.27
O -2.33 2.41 2.56
C -1.10 0.64 0.86
H 4.74 0.09 -1.40
H 3.07 0.46 -0.92
H 4.20 -0.21 0.27
H 2.90 -2.06 0.67
H 2.59 -3.19 -0.70
H -0.69 -1.37 -1.84
H -2.96 -0.51 -2.33
H -4.03 1.10 -0.77
H -2.86 3.04 3.06
H -0.57 0.95 1.75

Rotational constants (GHz): 1.433, 0.275, 0.244

COCOC(=O)c1cccc(C(C)(C)C)c1, C13H18O3:

34
COCOC(=O)c1cccc(C(C)(C)C)c1 C13H18O3
C -3.41 -2.76 3.21
O -2.35 -2.07 3.86
C -1.11 -2.55 3.53
O -0.79 -2.30 2.15
C -0.27 -1.07 1.90
O 0.00 -0.27 2.75
C -0.06 -0.85 0.44
C -0.36 -1.83 -0.51
C -0.13 -1.55 -1.85
C 0.39 -0.32 -2.24
C 0.70 0.66 -1.30
C 1.27 2.03 -1.69
C 2.63 2.21 -1.02
C 1.44 2.17 -3.19
C 0.31 3.12 -1.20
C 0.47 0.37 0.04
H -3.37 -2.61 2.13
H -3.35 -3.83 3.42
H -4.33 -2.36 3.60
H -1.06 -3.64 3.61
H -0.38 -2.06 4.17
H -0.76 -2.78 -0.20
H -0.36 -2.30 -2.60
H 0.55 -0.14 -3.29
H 3.33 1.44 -1.36
H 2.56 2.14 0.07
H 3.04 3.19 -1.27
H 1.86 3.16 -3.41
H 2.13 1.43 -3.60
H 0.49 2.09 -3.72
H 0.71 4.11 -1.47
H -0.67 3.01 -1.66
H 0.19 3.10 -0.12
H 0.68 1.10 0.82

Rotational constants (GHz): 1.206, 0.237, 0.218

COCOC(=O)c1cccc(C2CC2)c1, C12H14O3:

29
COCOC(=O)c1cccc(C2CC2)c1 C12H14O3
C -3.11 -3.25 -2.42
O -2.21 -3.95 -1.57
C -0.98 -3.34 -1.48
O -1.14 -2.13 -0.70
C -0.02 -1.41 -0.55
O 1.04 -1.75 -1.03
C -0.22 -0.19 0.26
C -1.45 0.11 0.85
C -1.57 1.27 1.60
C -0.49 2.12 1.76
C 0.75 1.84 1.17
C 1.88 2.77 1.35
C 3.29 2.24 1.45
C 2.87 3.00 0.23
C 0.86 0.67 0.42
H -3.38 -2.28 -1.99
H -2.66 -3.10 -3.41
H -3.99 -3.87 -2.51
H -0.57 -3.06 -2.45
H -0.31 -4.01 -0.95
H -2.28 -0.57 0.72
H -2.52 1.51 2.08
H -0.59 3.02 2.35
H 1.66 3.63 1.96
H 3.42 1.18 1.37
H 3.96 2.73 2.15
H 3.24 4.00 0.09
H 2.71 2.43 -0.68
H 1.79 0.40 -0.06

Rotational constants (GHz): 1.408, 0.271, 0.237

COCOC(=O)c1cccc(C=O)c1, C10H10O4:

24
COCOC(=O)c1cccc(C=O)c1 C10H10O4
C -1.54 -2.04 2.83
O -0.46 -2.83 2.34
C 0.70 -2.11 2.15
O 0.62 -1.28 0.97
C 0.40 0.03 1.16
O 0.28 0.56 2.24
C 0.30 0.77 -0.13
C 0.08 2.14 -0.08
C -0.03 2.88 -1.25
C 0.10 2.24 -2.47
C 0.32 0.87 -2.53
C 0.45 0.20 -3.85
O 0.63 -0.98 -3.99
C 0.42 0.12 -1.35
H -2.34 -2.73 3.06
H -1.88 -1.33 2.07
H -1.24 -1.49 3.72
H 0.95 -1.48 3.00
H 1.49 -2.83 1.93
H -0.01 2.62 0.89
H -0.20 3.95 -1.20
H 0.02 2.80 -3.40
H 0.36 0.88 -4.72
H 0.59 -0.94 -1.41

Rotational constants (GHz): 1.178, 0.387, 0.312